Bond dissociation enthalpy by substituent (computed, gas phase, 298.15 K, ±2 kJ/mol)

substituent: molecule | product | bond dissociation enthalpy (kJ/mol)
dimethylamino: CN(C)CC#CCN(C)C | CN(C)[CH]C#CCN(C)C + [H] | 340.1
formyl: CN(C)CC#CCC=O | CN(C)CC#C[CH]C=O + [H] | 343.1
cyano: CN(C)CC#CCC#N | CN(C)CC#C[CH]C#N + [H] | 347.0
methyl: CCC#CCN(C)C | C[CH]C#CCN(C)C + [H] | 369.5
methylsulfonyl: CN(C)CC#CCS(C)(=O)=O | CN(C)CC#C[CH]S(C)(=O)=O + [H] | 377.5
ethyl: CCCC#CCN(C)C | CC[CH]C#CCN(C)C + [H] | 373.0
mercapto: CN(C)CC#CCS | CN(C)CC#C[CH]S + [H] | 349.5
hydroxymethyl: CN(C)CC#CCCO | CN(C)CC#C[CH]CO + [H] | 378.1